**Geometry and vibrations (computed, isolated molecules, Å, at the energy minimum)**

O=C(Oc1nn[nH]n1)[C@H]1COc2ccoc21, C8H6N4O4:

22
O=C(Oc1nn[nH]n1)[C@H]1COc2ccoc21
O -1.194 0.893 0.643
H -4.496 -1.173 2.408
N -2.656 1.264 2.468
O 2.890 -0.645 -0.487
C 0.960 0.254 -1.284
O 0.030 0.171 -2.267
O 0.233 -0.235 1.988
N -3.671 0.606 2.968
C 0.049 0.443 1.025
C 2.521 0.465 0.382
C 1.691 -1.327 -2.680
C -2.216 0.513 1.444
H -0.093 -0.986 -3.977
C 1.079 0.936 0.034
C 0.509 -0.795 -3.109
N -3.785 -0.483 2.234
H 3.226 1.272 0.195
H 2.595 0.120 1.408
H 2.259 -2.096 -3.169
N -2.900 -0.599 1.258
C 1.959 -0.621 -1.474
H 1.011 2.024 -0.009

Frequencies (harmonic, cm-1): 19, 32, 47, 62, 84, 117, 201, 276, 301, 306, 366, 443, 485, 585, 595, 604, 650, 667, 707, 730, 736, 741, 756, 815, 850, 855, 894, 921, 966, 1010, 1037, 1046, 1068, 1070, 1113, 1140, 1164, 1174, 1201, 1216, 1255, 1274, 1285, 1349, 1373, 1382, 1389, 1495, 1498, 1512, 1515, 1555, 1694, 1844, 3070, 3086, 3161, 3274, 3295, 3660
Zero-point energy: 401 kJ/mol
Entropy at 298.15 K (vibrations below 60 cm^-1 counted as 60): 474.9 J/(mol K)
Rotational constants (GHz): 1.275, 0.314, 0.276

CSc1cnc(N)nc1, C5H7N3S:

16
CSc1cnc(N)nc1
C -0.470 0.434 -0.579
H -2.147 -1.899 -1.189
C 1.804 0.366 0.821
H 3.011 0.873 2.361
C 0.692 -0.152 -1.077
S -1.965 0.490 -1.506
N 1.831 -0.196 -0.397
N 0.762 0.985 1.396
H 0.697 -0.595 -2.066
H -3.712 -1.098 -1.429
N 2.941 0.278 1.558
H -2.906 -0.997 0.148
H 3.780 0.024 1.072
C -0.359 1.009 0.685
H -1.209 1.512 1.130
C -2.750 -1.033 -0.927

Frequencies (harmonic, cm-1): 44, 84, 167, 171, 254, 351, 361, 414, 415, 423, 519, 543, 659, 696, 729, 819, 888, 970, 975, 999, 1006, 1044, 1064, 1164, 1227, 1324, 1354, 1381, 1403, 1474, 1489, 1493, 1585, 1620, 1650, 3047, 3143, 3147, 3170, 3172, 3616, 3750
Zero-point energy: 322 kJ/mol
Entropy at 298.15 K (vibrations below 60 cm^-1 counted as 60): 389.8 J/(mol K)
Rotational constants (GHz): 4.119, 0.781, 0.725

NCc1ccc2nc(C3CC3)[nH]c2c1, C11H13N3:

27
NCc1ccc2nc(C3CC3)[nH]c2c1
C 2.635 -1.524 -3.138
H -2.848 2.045 3.099
C -0.930 2.128 1.176
C 1.358 -1.957 -2.460
N 0.782 0.263 -1.549
H 3.373 -2.286 -3.334
N -1.266 1.597 4.361
N 0.067 -1.509 -0.392
C 0.084 0.692 -0.430
C -0.373 -0.407 0.313
C -1.108 -0.269 1.487
H 1.218 -2.330 -4.645
H 0.896 -0.600 -4.130
H 0.136 2.842 -0.559
C -0.200 1.985 0.007
C 1.361 -1.549 -3.914
H -1.459 -1.127 2.046
H 3.012 -0.557 -2.842
H 1.246 -3.010 -2.241
H -0.071 -2.473 -0.154
H -0.545 0.894 4.468
C -1.383 1.022 1.921
H -1.168 3.123 1.532
H -0.778 2.462 4.163
C 0.749 -1.043 -1.487
H -2.671 0.344 3.483
C -2.116 1.245 3.220

Frequencies (harmonic, cm-1): 27, 40, 81, 124, 137, 219, 237, 250, 284, 349, 376, 416, 426, 464, 473, 538, 593, 666, 682, 735, 765, 778, 796, 829, 838, 848, 865, 890, 912, 919, 921, 965, 970, 1008, 1064, 1094, 1096, 1115, 1121, 1139, 1156, 1163, 1199, 1214, 1229, 1252, 1308, 1315, 1357, 1368, 1384, 1405, 1464, 1466, 1490, 1498, 1517, 1528, 1595, 1629, 1666, 1676, 3050, 3096, 3151, 3154, 3165, 3173, 3178, 3205, 3245, 3258, 3489, 3572, 3677
Zero-point energy: 594 kJ/mol
Entropy at 298.15 K (vibrations below 60 cm^-1 counted as 60): 457.7 J/(mol K)
Rotational constants (GHz): 2.514, 0.319, 0.297

C=C(C)[C@H]1CC[C@H]1F, C7H11F:

19
C=C(C)[C@H]1CC[C@H]1F
H -0.298 0.216 -2.122
H 1.381 -0.057 1.166
H -2.486 -1.425 0.533
F -0.195 2.166 -0.412
C -1.488 -1.248 0.156
C -1.111 0.377 1.987
H -0.457 0.142 2.829
H -1.191 -1.800 -0.723
H -1.046 1.451 1.814
H 2.318 -0.879 -0.940
C 0.715 -0.062 0.302
H 1.333 0.671 -2.682
C -0.679 -0.379 0.765
C 1.232 -0.812 -0.949
H 1.752 1.724 -0.447
C 0.738 0.363 -1.827
H 0.820 -1.796 -1.146
H -2.133 0.129 2.265
C 0.795 1.219 -0.568

Frequencies (harmonic, cm-1): 79, 135, 165, 186, 302, 362, 390, 446, 467, 592, 656, 725, 763, 795, 909, 927, 934, 956, 978, 1006, 1058, 1067, 1107, 1125, 1146, 1197, 1252, 1259, 1264, 1272, 1302, 1382, 1405, 1415, 1447, 1487, 1491, 1503, 1516, 1704, 3033, 3062, 3081, 3085, 3088, 3101, 3131, 3140, 3152, 3154, 3238
Zero-point energy: 433 kJ/mol
Entropy at 298.15 K (vibrations below 60 cm^-1 counted as 60): 367.3 J/(mol K)
Rotational constants (GHz): 2.756, 1.902, 1.418

C=C(C)[C@H]1CC[C@@H]1F, C7H11F:

19
C=C(C)[C@H]1CC[C@@H]1F
C -0.033 -2.304 0.016
H -1.693 -1.051 -0.676
H 0.300 -0.231 1.503
H -1.839 -1.412 1.056
C -0.159 1.220 0.007
H 0.944 3.046 -0.268
H -0.187 -3.075 -0.733
H 0.907 -0.907 -1.389
F 2.206 -1.239 0.100
C -0.026 -0.197 0.460
C -1.140 -1.246 0.242
H 1.902 1.571 -0.473
H -2.207 1.125 -0.499
C 0.896 -1.143 -0.324
H -1.377 2.753 -0.768
H 1.441 2.086 1.135
C -1.309 1.723 -0.447
H 0.275 -2.754 0.958
C 1.098 2.034 0.100

Frequencies (harmonic, cm-1): 57, 135, 156, 187, 257, 324, 361, 444, 499, 553, 594, 716, 793, 809, 914, 925, 945, 950, 998, 1037, 1052, 1069, 1120, 1123, 1138, 1214, 1241, 1256, 1263, 1266, 1302, 1388, 1407, 1422, 1449, 1488, 1490, 1500, 1510, 1705, 3031, 3038, 3074, 3082, 3082, 3092, 3129, 3141, 3148, 3152, 3236
Zero-point energy: 432 kJ/mol
Entropy at 298.15 K (vibrations below 60 cm^-1 counted as 60): 373.6 J/(mol K)
Rotational constants (GHz): 2.980, 1.678, 1.153

C[C@H]1COCN1[C@](C)(/C=C/[C@H]1Cc2ccccc2CS1)C(F)(F)F, C18H22F3NOS:

46
C[C@H]1COCN1[C@](C)(/C=C/[C@H]1Cc2ccccc2CS1)C(F)(F)F
H -0.505 1.686 -1.105
F -0.118 -0.914 2.672
C 3.019 0.935 2.116
H -4.377 -2.271 0.405
C -2.403 -2.617 -0.362
H 2.475 3.890 0.836
H 3.433 1.518 1.295
C -1.524 -2.422 -1.421
H 3.696 0.105 2.315
H -0.233 -0.380 -0.120
S 0.585 -0.732 -3.027
C 1.767 -0.480 0.486
C -0.098 -2.886 -1.389
C 0.750 -0.793 -0.314
H 0.804 4.489 0.743
H -1.329 -0.819 -4.403
C -3.699 -2.115 -0.422
H 0.100 -3.572 -2.217
C -1.944 -1.703 -2.545
H -5.121 -1.006 -1.587
C 0.876 -1.701 -1.492
H -2.070 -3.156 0.516
H -0.700 -2.445 -4.127
H 1.768 1.904 -0.242
C 1.145 -0.531 2.838
O 1.305 3.409 2.436
H 2.751 -0.898 0.305
H 0.108 -3.419 -0.461
H -3.556 -0.630 -3.466
C -0.232 2.589 -0.563
F 1.900 -1.638 2.878
F 1.232 0.016 4.062
H 0.402 1.930 3.518
C -4.117 -1.402 -1.540
C 1.434 3.646 1.043
C -0.951 -1.500 -3.643
C -3.237 -1.192 -2.598
C 0.342 2.368 2.531
H 0.002 3.368 -1.289
H -1.091 2.920 0.023
C 0.962 2.344 0.341
H 1.894 -2.083 -1.560
N 0.614 1.433 1.458
H 2.960 1.570 2.994
H -0.658 2.782 2.370
C 1.637 0.405 1.715

Frequencies (harmonic, cm-1): 11, 23, 33, 44, 64, 72, 86, 103, 116, 156, 172, 185, 214, 241, 247, 261, 268, 284, 307, 314, 333, 341, 350, 359, 366, 404, 413, 437, 445, 483, 506, 523, 531, 585, 590, 607, 638, 662, 697, 704, 732, 750, 756, 774, 779, 798, 820, 850, 865, 892, 896, 908, 942, 949, 955, 958, 964, 977, 999, 1000, 1020, 1039, 1057, 1074, 1093, 1117, 1118, 1122, 1132, 1150, 1163, 1175, 1175, 1182, 1191, 1202, 1214, 1221, 1228, 1243, 1245, 1258, 1267, 1274, 1290, 1319, 1321, 1332, 1337, 1341, 1353, 1360, 1379, 1385, 1412, 1418, 1422, 1471, 1493, 1493, 1495, 1500, 1504, 1505, 1527, 1527, 1539, 1631, 1657, 1710, 3016, 3018, 3032, 3035, 3049, 3052, 3072, 3090, 3090, 3102, 3113, 3116, 3126, 3134, 3152, 3161, 3173, 3176, 3178, 3192, 3199, 3206
Zero-point energy: 986 kJ/mol
Entropy at 298.15 K (vibrations below 60 cm^-1 counted as 60): 648.4 J/(mol K)
Rotational constants (GHz): 0.341, 0.151, 0.140